## Calculated geometry (gas phase, Å, at the energy minimum)

### C[C@@H](c1cnon1)[C@@H]1CC[C@H](F)c2ccnc(OC(F)(F)F)c21, C14H13F4N3O2

36
C14H13F4N3O2
C -2.811 -0.344 1.377
C -1.597 0.177 0.614
C -0.981 1.357 1.295
C -0.111 2.353 0.764
N 0.219 3.185 1.707
O -0.424 2.741 2.829
N -1.164 1.620 2.560
C -0.565 -0.956 0.335
C 0.055 -1.552 1.606
C 1.287 -0.802 2.103
C 2.351 -0.838 1.038
F 3.432 -0.051 1.415
C 1.846 -0.376 -0.303
C 2.748 0.133 -1.241
C 2.283 0.478 -2.492
N 1.005 0.311 -2.865
C 0.185 -0.167 -1.966
O -1.135 -0.388 -2.317
C -1.559 -0.135 -3.586
F -1.446 1.142 -3.916
F -0.933 -0.868 -4.491
F -2.845 -0.455 -3.609
C 0.501 -0.505 -0.639
H -3.220 -1.217 0.870
H -3.584 0.421 1.424
H -2.563 -0.615 2.400
H -1.940 0.522 -0.361
H 0.263 2.479 -0.238
H -1.148 -1.738 -0.157
H 0.339 -2.587 1.398
H -0.692 -1.593 2.397
H 1.672 -1.265 3.011
H 1.062 0.237 2.338
H 2.738 -1.855 0.926
H 3.787 0.260 -0.981
H 2.943 0.890 -3.242

Rotational constants (GHz): 0.370, 0.210, 0.173

### COc1ccc(C(=O)CC(=O)F)cc1, C10H9FO3

23
C10H9FO3
C -0.012 0.932 -3.896
O -0.909 1.359 -2.884
C -0.648 0.965 -1.619
C 0.446 0.187 -1.249
C 0.613 -0.163 0.088
C -0.298 0.250 1.057
C -0.160 -0.106 2.486
O -0.929 0.301 3.331
C 1.003 -1.011 2.905
C 0.859 -2.407 2.380
O 1.576 -3.001 1.650
F -0.260 -2.982 2.858
C -1.394 1.035 0.667
C -1.569 1.388 -0.652
H 0.991 1.322 -3.720
H -0.401 1.333 -4.825
H 0.023 -0.157 -3.953
H 1.166 -0.150 -1.978
H 1.465 -0.774 0.352
H 0.987 -1.046 3.992
H 1.954 -0.616 2.557
H -2.097 1.351 1.423
H -2.409 1.989 -0.969

Rotational constants (GHz): 1.339, 0.370, 0.312